Distorted molecules, calculated positions (bohr) and forces (hartree/bohr, ±0.00018). Atoms in the order of the SMILES, hydrogens last

Cc1ccc(/C=C\C=C/c2ccccc2)cc1

Energy above the relaxed shape: 0.0255 hartree

33
positions, forces
C 5.818 5.224 -8.094 0.0013 -0.0598 -0.0440
C 5.001 3.399 -6.096 0.0241 -0.0248 -0.0130
C 6.003 0.923 -5.956 -0.0280 -0.0073 0.0472
C 5.225 -0.764 -3.934 0.0124 0.0460 -0.0470
C 3.405 0.022 -2.234 -0.0195 0.0126 0.0094
C 2.616 -1.800 -0.324 -0.0247 0.0225 0.0003
C 0.343 -1.993 0.785 -0.0199 -0.0031 -0.0005
C -1.926 -0.658 -0.031 -0.0426 0.0004 0.0218
C -4.230 -0.534 1.269 0.0414 -0.0077 -0.0203
C -4.740 -1.544 3.805 0.0154 0.0160 -0.0171
C -2.944 -1.516 5.727 0.0117 0.0050 0.0060
C -3.529 -2.411 8.109 0.0193 0.0035 -0.0026
C -5.905 -3.369 8.623 0.0187 0.0017 0.0205
C -7.689 -3.323 6.815 -0.0233 0.0026 -0.0475
C -7.097 -2.399 4.355 -0.0521 -0.0173 0.0071
C 2.361 2.493 -2.380 0.0391 0.0014 -0.0399
C 3.290 4.140 -4.342 -0.0414 -0.0124 0.0515
H 6.191 6.988 -7.386 0.0053 0.0444 0.0160
H 4.378 5.278 -9.646 0.0112 0.0049 0.0140
H 7.578 4.469 -8.986 -0.0123 0.0091 0.0053
H 7.401 0.317 -7.237 0.0134 -0.0057 -0.0144
H 6.016 -2.609 -3.803 0.0049 -0.0104 0.0005
H 3.968 -3.050 0.312 0.0311 -0.0263 0.0098
H 0.021 -3.450 2.225 0.0056 0.0071 -0.0050
H -1.987 0.125 -1.921 0.0051 0.0014 0.0006
H -5.830 0.267 0.260 0.0022 -0.0008 0.0016
H -1.111 -0.668 5.355 -0.0024 -0.0029 0.0020
H -2.070 -2.364 9.547 -0.0031 -0.0004 0.0005
H -6.282 -4.073 10.470 -0.0047 -0.0044 0.0099
H -9.565 -4.047 7.154 -0.0014 0.0004 0.0012
H -8.616 -2.396 2.855 0.0198 0.0001 0.0198
H 1.052 3.192 -1.021 -0.0067 0.0013 0.0071
H 2.530 6.034 -4.396 0.0000 0.0028 -0.0009

Bond to hydrogen, length, relaxed length, force on H away from its neighbour:
C1–H18 1.937 2.058 0.0473
C1–H19 2.118 2.061 -0.0177
C1–H20 2.113 2.056 -0.0157
C3–H21 1.991 2.045 0.0204
C4–H22 2.012 2.047 0.0115
C6–H23 1.948 2.050 0.0417
C7–H24 2.074 2.047 -0.0093
C8–H25 2.047 2.047 -0.0002
C9–H26 2.054 2.049 -0.0028
C11–H27 2.054 2.042 -0.0037
C12–H28 2.049 2.042 -0.0019
C13–H29 2.012 2.043 0.0115
C14–H30 2.039 2.041 0.0013
C15–H31 2.135 2.046 -0.0280
C16–H32 2.012 2.042 0.0096
C17–H33 2.042 2.047 0.0026

C[Si](C)(C)[C@@H](O)[C@@H](O)CCCl

Energy above the relaxed shape: 0.2106 hartree

28
positions, forces
C -0.271 3.892 -2.611 -0.0587 -0.1169 0.1425
Si -0.385 0.189 -2.979 -0.0419 0.0572 0.0425
C 2.706 -1.005 -3.715 -0.0254 -0.0603 0.0806
C -2.816 -0.465 -5.370 0.2323 -0.1435 -0.0540
C -1.842 -1.044 0.197 -0.0533 -0.0181 -0.0552
O -1.504 -3.694 -0.044 -0.0469 -0.0543 0.0819
C -1.176 -0.167 2.611 0.1307 0.1473 0.0208
O -2.244 -1.064 4.663 -0.0348 -0.1682 -0.1442
C 1.972 -0.256 2.886 -0.0541 -0.0539 0.0242
C 2.659 0.188 5.651 0.0576 -0.0707 -0.0018
Cl 1.811 2.931 7.015 -0.0137 0.0517 0.0106
H -2.107 4.595 -2.207 -0.0189 0.0036 0.0093
H 0.971 4.429 -1.184 0.0230 0.0117 0.0237
H 0.151 4.520 -4.148 0.0582 0.0788 -0.1811
H 2.550 -3.098 -3.432 0.0017 0.0123 -0.0058
H 3.044 -0.703 -5.531 0.0313 0.0196 -0.0764
H 3.975 -0.458 -2.231 0.0150 0.0112 -0.0059
H -4.392 0.134 -5.365 -0.2112 0.0919 0.0077
H -3.059 -2.742 -5.407 0.0076 0.0496 -0.0013
H -1.816 0.002 -7.325 -0.0237 -0.0094 0.0360
H -3.948 -0.590 0.147 0.0146 -0.0063 -0.0131
H -2.512 -4.526 1.705 0.0457 0.0332 -0.0792
H -1.225 2.034 2.604 -0.0178 -0.0292 -0.0051
H -2.357 -0.298 6.024 -0.0059 0.1169 0.1681
H 2.191 -2.316 2.274 0.0174 0.0269 0.0135
H 2.972 1.036 1.728 0.0032 0.0115 -0.0161
H 1.913 -1.215 6.994 -0.0016 -0.0036 -0.0169
H 4.807 -0.108 5.896 -0.0305 0.0110 -0.0054

Bond to hydrogen, length, relaxed length, force on H away from its neighbour:
C1–H12 2.007 2.061 0.0204
C1–H13 1.967 2.062 0.0349
C1–H14 1.713 2.063 0.2057
C3–H15 2.118 2.059 -0.0131
C3–H16 1.872 2.062 0.0829
C3–H17 2.028 2.059 0.0081
C4–H18 1.686 2.062 0.2301
C4–H19 2.290 2.060 -0.0501
C4–H20 2.245 2.062 -0.0439
C5–H21 2.155 2.077 -0.0153
O6–H22 2.183 1.820 -0.0972
C7–H23 2.202 2.067 -0.0288
O8–H24 1.566 1.815 0.2037
C9–H25 2.160 2.065 -0.0277
C9–H26 2.003 2.063 0.0183
C10–H27 2.081 2.051 -0.0079
C10–H28 2.182 2.051 -0.0321

C#Cc1ccc(C(=O)O)o1

Energy above the relaxed shape: 0.0304 hartree

14
positions, forces
C -0.178 -6.828 1.402 -0.0003 -0.0011 0.0005
C 0.175 -4.679 0.735 0.0001 0.0005 -0.0001
C 0.620 -2.171 -0.066 0.0009 0.0003 -0.0007
C 2.416 -1.146 -1.614 0.0006 -0.0007 -0.0003
C 1.902 1.484 -1.715 -0.0006 -0.0022 0.0008
C -0.162 1.860 -0.223 0.0179 -0.0008 -0.0135
C -1.508 4.203 0.359 0.0367 -0.0334 -0.0217
O -0.898 6.232 -0.479 -0.0138 0.0047 0.0096
O -3.335 3.521 1.863 -0.0713 0.1193 0.0323
O -0.971 -0.349 0.799 0.0010 -0.0006 -0.0006
H -0.497 -8.717 2.003 0.0001 0.0004 -0.0003
H 3.902 -2.170 -2.543 0.0001 -0.0004 -0.0001
H 2.895 2.930 -2.740 0.0000 0.0000 0.0001
H -4.214 5.504 2.168 0.0285 -0.0859 -0.0061

Bond to hydrogen, length, relaxed length, force on H away from its neighbour:
C1–H11 2.008 2.008 -0.0005
C4–H12 2.030 2.030 0.0003
C5–H13 2.032 2.032 -0.0001
O9–H14 2.190 1.826 -0.0901